Conformers (calculated, isolated molecules, atoms numbered as in the SMILES, hydrogens last, ±0.4 kJ/mol)

**CC(=O)/C(=N\O)c1cc(C#Cc2ncnc(F)n2)ccc1C#N**

conformer: shape | ΔE (kJ/mol)
1: C1-C2-C4-N5 50°; C4-N5-O6-H27 -179°; C2-C4-C7-C8 -133° | 0.0
2: C1-C2-C4-N5 48°; C4-N5-O6-H27 -179°; C2-C4-C7-C8 -131° | 0.0
3: C1-C2-C4-N5 71°; C4-N5-O6-H27 -180°; C2-C4-C7-C8 -44° | 3.4
4: C1-C2-C4-N5 72°; C4-N5-O6-H27 -180°; C2-C4-C7-C8 -42° | 3.7

**CC(=O)/C(=N/O)c1ccccn1**

1: C1-C2-C4-N5 9°; C4-N5-O6-H16 -5°; C2-C4-C7-C8 14°; hydrogen bond O6-H···N12 1.65 Å | 0.0
2: C1-C2-C4-N5 19°; C4-N5-O6-H16 178°; C2-C4-C7-C8 -121° | 19.4
3: C1-C2-C4-N5 7°; C4-N5-O6-H16 -180°; C2-C4-C7-C8 -62° | 20.5
4: C1-C2-C4-N5 117°; C4-N5-O6-H16 -176°; C2-C4-C7-C8 158° | 29.7

**CC(=O)/C(=N/O)c1nc(C(N)=O)no1**

1: C1-C2-C4-N5 1°; C4-N5-O6-H18 -1°; C2-C4-C7-N8 -178°; N8-C9-C10-N11 179°; C9-C10-N11-H19 0°; hydrogen bond O6-H···N8 1.73 Å | 0.0
2: C1-C2-C4-N5 11°; C4-N5-O6-H18 -2°; C2-C4-C7-N8 -170°; N8-C9-C10-N11 5°; C9-C10-N11-H19 1°; hydrogen bond O6-H···N8 1.76 Å | 10.2
3: C1-C2-C4-N5 -2°; C4-N5-O6-H18 180°; C2-C4-C7-N8 -81°; N8-C9-C10-N11 2°; C9-C10-N11-H19 180° | 10.3
4: C1-C2-C4-N5 86°; C4-N5-O6-H18 180°; C2-C4-C7-N8 16°; N8-C9-C10-N11 -177°; C9-C10-N11-H19 -180° | 26.4

**CC(=O)/C(=N/OC#N)c1nsnc1SCCl**

1: C1-C2-C4-N5 2°; C4-N5-O6-C7 -178°; C2-C4-C9-N10 122°; N12-C13-S14-C15 40°; C13-S14-C15-Cl16 69° | 0.0
2: C1-C2-C4-N5 -3°; C4-N5-O6-C7 -180°; C2-C4-C9-N10 101°; N12-C13-S14-C15 -17°; C13-S14-C15-Cl16 -75° | 3.0
3: C1-C2-C4-N5 5°; C4-N5-O6-C7 180°; C2-C4-C9-N10 -102°; N12-C13-S14-C15 21°; C13-S14-C15-Cl16 74° | 3.1
4: C1-C2-C4-N5 4°; C4-N5-O6-C7 179°; C2-C4-C9-N10 -106°; N12-C13-S14-C15 4°; C13-S14-C15-Cl16 179° | 7.9

**CC(=O)/C(=N/O/C=N/O)c1csc(C[C@@](O)(Br)B(O)O)c1C**

1: C1-C2-C4-N5 8°; C4-N5-O6-C7 179°; N5-O6-C7-N8 -175°; C7-N8-O9-H27 179°; C2-C4-C10-C11 -55°; hydrogen bond O19-H···N8 2.04 Å; hydrogen bond O20-H···O16 2.15 Å | 0.0
2: C1-C2-C4-N5 12°; C4-N5-O6-C7 160°; N5-O6-C7-N8 -20°; C7-N8-O9-H27 -179°; C2-C4-C10-C11 -51°; hydrogen bond O20-H···O16 2.18 Å | 26.6
3: C1-C2-C4-N5 7°; C4-N5-O6-C7 178°; N5-O6-C7-N8 -176°; C7-N8-O9-H27 180°; C2-C4-C10-C11 -123°; hydrogen bond O16-H···O19 2.21 Å | 27.3
4: C1-C2-C4-N5 -14°; C4-N5-O6-C7 -74°; N5-O6-C7-N8 -172°; C7-N8-O9-H27 -158°; C2-C4-C10-C11 123°; hydrogen bond O16-H···O19 2.18 Å; hydrogen bond O19-H···O9 2.06 Å; hydrogen bond O20-H···O9 2.11 Å | 46.3
5: C1-C2-C4-N5 -7°; C4-N5-O6-C7 -176°; N5-O6-C7-N8 174°; C7-N8-O9-H27 1°; C2-C4-C10-C11 50°; hydrogen bond O16-H···O19 2.21 Å | 48.8

**CC(=O)/C(=N\O/C=N\O)c1csc(C[C@@](O)(Br)B(O)O)c1C**

1: C1-C2-C4-N5 50°; C4-N5-O6-C7 -177°; N5-O6-C7-N8 176°; C7-N8-O9-H27 179°; C2-C4-C10-C11 -141°; hydrogen bond O19-H···O16 2.23 Å | 0.0
2: C1-C2-C4-N5 57°; C4-N5-O6-C7 -173°; N5-O6-C7-N8 -173°; C7-N8-O9-H27 6°; C2-C4-C10-C11 -142°; hydrogen bond O20-H···O16 2.23 Å | 17.6
3: C1-C2-C4-N5 75°; C4-N5-O6-C7 178°; N5-O6-C7-N8 174°; C7-N8-O9-H27 179°; C2-C4-C10-C11 -16°; hydrogen bond O16-H···O19 2.15 Å | 18.2
4: C1-C2-C4-N5 78°; C4-N5-O6-C7 167°; N5-O6-C7-N8 -50°; C7-N8-O9-H27 -177°; C2-C4-C10-C11 -6° | 33.8